# Computed bond strengths (isolated molecules, 298.15 K, ±0.5 kcal/mol)

## O=C(O)CC(O)CCO

{"bond": "C-C", "radicals_formed": "[CH2]C(=O)O + O[CH]CCO", "bond_dissociation_enthalpy_kcal_per_mol": 83.4}
{"bond": "C-C", "radicals_formed": "O=C(O)C[CH]O + [CH2]CO", "bond_dissociation_enthalpy_kcal_per_mol": 88.0}
{"bond": "C-C", "radicals_formed": "[CH2]C(O)CC(=O)O + [CH2]O", "bond_dissociation_enthalpy_kcal_per_mol": 88.6}
{"bond": "C-H", "radicals_formed": "O=C(O)C[C](O)CCO + [H]", "bond_dissociation_enthalpy_kcal_per_mol": 93.9}
{"bond": "C-O", "radicals_formed": "[CH2]CC(O)CC(=O)O + [OH]", "bond_dissociation_enthalpy_kcal_per_mol": 95.1}
{"bond": "C-C", "radicals_formed": "O=[C]O + [CH2]C(O)CCO", "bond_dissociation_enthalpy_kcal_per_mol": 95.4}
{"bond": "C-H", "radicals_formed": "O=C(O)CC(O)C[CH]O + [H]", "bond_dissociation_enthalpy_kcal_per_mol": 96.0}
{"bond": "C-O", "radicals_formed": "O=C(O)C[CH]CCO + [OH]", "bond_dissociation_enthalpy_kcal_per_mol": 96.5}
{"bond": "C-H", "radicals_formed": "O=C(O)[CH]C(O)CCO + [H]", "bond_dissociation_enthalpy_kcal_per_mol": 96.8}
{"bond": "C-H", "radicals_formed": "O=C(O)CC(O)[CH]CO + [H]", "bond_dissociation_enthalpy_kcal_per_mol": 101.8}
{"bond": "O-H", "radicals_formed": "[O]CCC(O)CC(=O)O + [H]", "bond_dissociation_enthalpy_kcal_per_mol": 105.7}
{"bond": "O-H", "radicals_formed": "[O]C(CCO)CC(=O)O + [H]", "bond_dissociation_enthalpy_kcal_per_mol": 107.7}
{"bond": "C-O", "radicals_formed": "O=[C]CC(O)CCO + [OH]", "bond_dissociation_enthalpy_kcal_per_mol": 109.7}
{"bond": "O-H", "radicals_formed": "[O]C(=O)CC(O)CCO + [H]", "bond_dissociation_enthalpy_kcal_per_mol": 110.8}

## O=CCC(O)CBr

{"bond": "C-Br", "radicals_formed": "[CH2]C(O)CC=O + [Br]", "bond_dissociation_enthalpy_kcal_per_mol": 71.8}
{"bond": "C-C", "radicals_formed": "[CH2]C=O + O[CH]CBr", "bond_dissociation_enthalpy_kcal_per_mol": 77.4}
{"bond": "C-C", "radicals_formed": "[CH]=O + [CH2]C(O)CBr", "bond_dissociation_enthalpy_kcal_per_mol": 84.9}
{"bond": "C-C", "radicals_formed": "O=CC[CH]O + [CH2]Br", "bond_dissociation_enthalpy_kcal_per_mol": 86.7}
{"bond": "C-H", "radicals_formed": "O=CC[C](O)CBr + [H]", "bond_dissociation_enthalpy_kcal_per_mol": 89.2}
{"bond": "C-H", "radicals_formed": "O=[C]CC(O)CBr + [H]", "bond_dissociation_enthalpy_kcal_per_mol": 90.5}
{"bond": "C-H", "radicals_formed": "O=C[CH]C(O)CBr + [H]", "bond_dissociation_enthalpy_kcal_per_mol": 93.4}
{"bond": "C-O", "radicals_formed": "O=CC[CH]CBr + [OH]", "bond_dissociation_enthalpy_kcal_per_mol": 94.3}
{"bond": "C-H", "radicals_formed": "O=CCC(O)[CH]Br + [H]", "bond_dissociation_enthalpy_kcal_per_mol": 100.2}
{"bond": "O-H", "radicals_formed": "[O]C(CBr)CC=O + [H]", "bond_dissociation_enthalpy_kcal_per_mol": 108.8}

## O=CCC(O)CC1CC1

{"bond": "C-C", "radicals_formed": "[CH2]C=O + O[CH]CC1CC1", "bond_dissociation_enthalpy_kcal_per_mol": 81.2}
{"bond": "C-C", "radicals_formed": "O=CC[CH]O + [CH2]C1CC1", "bond_dissociation_enthalpy_kcal_per_mol": 84.1}
{"bond": "C-C", "radicals_formed": "[CH]=O + [CH2]C(O)CC1CC1", "bond_dissociation_enthalpy_kcal_per_mol": 86.1}
{"bond": "C-H", "radicals_formed": "O=[C]CC(O)CC1CC1 + [H]", "bond_dissociation_enthalpy_kcal_per_mol": 89.9}
{"bond": "C-H", "radicals_formed": "O=C[CH]C(O)CC1CC1 + [H]", "bond_dissociation_enthalpy_kcal_per_mol": 92.9}
{"bond": "C-H", "radicals_formed": "O=CC[C](O)CC1CC1 + [H]", "bond_dissociation_enthalpy_kcal_per_mol": 94.0}
{"bond": "C-O", "radicals_formed": "O=CC[CH]CC1CC1 + [OH]", "bond_dissociation_enthalpy_kcal_per_mol": 97.7}
{"bond": "C-H", "radicals_formed": "O=CCC(O)[CH]C1CC1 + [H]", "bond_dissociation_enthalpy_kcal_per_mol": 98.3}
{"bond": "C-C", "radicals_formed": "[CH2]C(O)CC=O + [CH]1CC1", "bond_dissociation_enthalpy_kcal_per_mol": 99.7}
{"bond": "C-H", "radicals_formed": "O=CCC(O)C[C]1CC1 + [H]", "bond_dissociation_enthalpy_kcal_per_mol": 106.4}
{"bond": "O-H", "radicals_formed": "[O]C(CC=O)CC1CC1 + [H]", "bond_dissociation_enthalpy_kcal_per_mol": 108.4}
{"bond": "C-H", "radicals_formed": "O=CCC(O)CC1[CH]C1 + [H]", "bond_dissociation_enthalpy_kcal_per_mol": 108.8}

## O=CCC(O)C[N+](=O)[O-]

{"bond": "C-N", "radicals_formed": "[CH2]C(O)CC=O + O=[N+][O-]", "bond_dissociation_enthalpy_kcal_per_mol": 61.6}
{"bond": "C-C", "radicals_formed": "[CH2]C=O + O=[N+]([O-])C[CH]O", "bond_dissociation_enthalpy_kcal_per_mol": 79.0}
{"bond": "C-C", "radicals_formed": "[CH]=O + [CH2]C(O)C[N+](=O)[O-]", "bond_dissociation_enthalpy_kcal_per_mol": 84.5}
{"bond": "C-C", "radicals_formed": "O=CC[CH]O + [CH2][N+](=O)[O-]", "bond_dissociation_enthalpy_kcal_per_mol": 86.5}
{"bond": "C-H", "radicals_formed": "O=[C]CC(O)C[N+](=O)[O-] + [H]", "bond_dissociation_enthalpy_kcal_per_mol": 90.3}
{"bond": "C-H", "radicals_formed": "O=C[CH]C(O)C[N+](=O)[O-] + [H]", "bond_dissociation_enthalpy_kcal_per_mol": 92.6}
{"bond": "C-H", "radicals_formed": "O=CC[C](O)C[N+](=O)[O-] + [H]", "bond_dissociation_enthalpy_kcal_per_mol": 94.4}
{"bond": "C-O", "radicals_formed": "O=CC[CH]C[N+](=O)[O-] + [OH]", "bond_dissociation_enthalpy_kcal_per_mol": 96.4}
{"bond": "C-H", "radicals_formed": "O=CCC(O)[CH][N+](=O)[O-] + [H]", "bond_dissociation_enthalpy_kcal_per_mol": 98.3}
{"bond": "O-H", "radicals_formed": "[O]C(CC=O)C[N+](=O)[O-] + [H]", "bond_dissociation_enthalpy_kcal_per_mol": 109.2}

## O=[N+]([O-])CC(O)CCO

{"bond": "C-N", "radicals_formed": "O=[N+][O-] + [CH2]C(O)CCO", "bond_dissociation_enthalpy_kcal_per_mol": 63.5}
{"bond": "C-C", "radicals_formed": "[CH2][N+](=O)[O-] + O[CH]CCO", "bond_dissociation_enthalpy_kcal_per_mol": 87.1}
{"bond": "C-C", "radicals_formed": "O=[N+]([O-])C[CH]O + [CH2]CO", "bond_dissociation_enthalpy_kcal_per_mol": 87.6}
{"bond": "C-C", "radicals_formed": "[CH2]C(O)C[N+](=O)[O-] + [CH2]O", "bond_dissociation_enthalpy_kcal_per_mol": 89.2}
{"bond": "C-H", "radicals_formed": "O=[N+]([O-])C[C](O)CCO + [H]", "bond_dissociation_enthalpy_kcal_per_mol": 92.3}
{"bond": "C-H", "radicals_formed": "O=[N+]([O-])CC(O)C[CH]O + [H]", "bond_dissociation_enthalpy_kcal_per_mol": 94.5}
{"bond": "C-O", "radicals_formed": "[CH2]CC(O)C[N+](=O)[O-] + [OH]", "bond_dissociation_enthalpy_kcal_per_mol": 96.0}
{"bond": "C-O", "radicals_formed": "O=[N+]([O-])C[CH]CCO + [OH]", "bond_dissociation_enthalpy_kcal_per_mol": 96.6}
{"bond": "C-H", "radicals_formed": "O=[N+]([O-])[CH]C(O)CCO + [H]", "bond_dissociation_enthalpy_kcal_per_mol": 99.1}
{"bond": "C-H", "radicals_formed": "O=[N+]([O-])CC(O)[CH]CO + [H]", "bond_dissociation_enthalpy_kcal_per_mol": 101.4}
{"bond": "O-H", "radicals_formed": "[O]CCC(O)C[N+](=O)[O-] + [H]", "bond_dissociation_enthalpy_kcal_per_mol": 105.9}
{"bond": "O-H", "radicals_formed": "[O]C(CCO)C[N+](=O)[O-] + [H]", "bond_dissociation_enthalpy_kcal_per_mol": 109.5}

## O=[N+]([O-])CC(O)CF

{"bond": "C-N", "radicals_formed": "O=[N+][O-] + [CH2]C(O)CF", "bond_dissociation_enthalpy_kcal_per_mol": 61.4}
{"bond": "C-C", "radicals_formed": "O=[N+]([O-])C[CH]O + [CH2]F", "bond_dissociation_enthalpy_kcal_per_mol": 86.8}
{"bond": "C-C", "radicals_formed": "[CH2][N+](=O)[O-] + O[CH]CF", "bond_dissociation_enthalpy_kcal_per_mol": 86.8}
{"bond": "C-H", "radicals_formed": "O=[N+]([O-])C[C](O)CF + [H]", "bond_dissociation_enthalpy_kcal_per_mol": 93.2}
{"bond": "C-O", "radicals_formed": "O=[N+]([O-])C[CH]CF + [OH]", "bond_dissociation_enthalpy_kcal_per_mol": 96.5}
{"bond": "C-H", "radicals_formed": "O=[N+]([O-])[CH]C(O)CF + [H]", "bond_dissociation_enthalpy_kcal_per_mol": 99.3}
{"bond": "C-H", "radicals_formed": "O=[N+]([O-])CC(O)[CH]F + [H]", "bond_dissociation_enthalpy_kcal_per_mol": 101.2}
{"bond": "O-H", "radicals_formed": "[O]C(CF)C[N+](=O)[O-] + [H]", "bond_dissociation_enthalpy_kcal_per_mol": 110.0}
{"bond": "C-F", "radicals_formed": "[CH2]C(O)C[N+](=O)[O-] + [F]", "bond_dissociation_enthalpy_kcal_per_mol": 112.5}

## O=[N+]([O-])CC(O)CS

{"bond": "C-N", "radicals_formed": "O=[N+][O-] + [CH2]C(O)CS", "bond_dissociation_enthalpy_kcal_per_mol": 62.0}
{"bond": "C-S", "radicals_formed": "[CH2]C(O)C[N+](=O)[O-] + [SH]", "bond_dissociation_enthalpy_kcal_per_mol": 76.0}
{"bond": "C-C", "radicals_formed": "O=[N+]([O-])C[CH]O + [CH2]S", "bond_dissociation_enthalpy_kcal_per_mol": 80.1}
{"bond": "C-C", "radicals_formed": "[CH2][N+](=O)[O-] + O[CH]CS", "bond_dissociation_enthalpy_kcal_per_mol": 86.4}
{"bond": "S-H", "radicals_formed": "O=[N+]([O-])CC(O)C[S] + [H]", "bond_dissociation_enthalpy_kcal_per_mol": 88.3}
{"bond": "C-H", "radicals_formed": "O=[N+]([O-])C[C](O)CS + [H]", "bond_dissociation_enthalpy_kcal_per_mol": 92.2}
{"bond": "C-H", "radicals_formed": "O=[N+]([O-])CC(O)[CH]S + [H]", "bond_dissociation_enthalpy_kcal_per_mol": 94.2}
{"bond": "C-O", "radicals_formed": "O=[N+]([O-])C[CH]CS + [OH]", "bond_dissociation_enthalpy_kcal_per_mol": 95.9}
{"bond": "C-H", "radicals_formed": "O=[N+]([O-])[CH]C(O)CS + [H]", "bond_dissociation_enthalpy_kcal_per_mol": 98.7}
{"bond": "O-H", "radicals_formed": "[O]C(CS)C[N+](=O)[O-] + [H]", "bond_dissociation_enthalpy_kcal_per_mol": 109.7}

## O=[N+]([O-])NCC(O)CF

{"bond": "N-N", "radicals_formed": "O=[N+][O-] + [NH]CC(O)CF", "bond_dissociation_enthalpy_kcal_per_mol": 50.1}
{"bond": "C-C", "radicals_formed": "[CH2]N[N+](=O)[O-] + O[CH]CF", "bond_dissociation_enthalpy_kcal_per_mol": 81.7}
{"bond": "C-C", "radicals_formed": "O=[N+]([O-])NC[CH]O + [CH2]F", "bond_dissociation_enthalpy_kcal_per_mol": 88.2}
{"bond": "C-N", "radicals_formed": "[NH][N+](=O)[O-] + [CH2]C(O)CF", "bond_dissociation_enthalpy_kcal_per_mol": 92.1}
{"bond": "C-H", "radicals_formed": "O=[N+]([O-])N[CH]C(O)CF + [H]", "bond_dissociation_enthalpy_kcal_per_mol": 94.3}
{"bond": "C-H", "radicals_formed": "O=[N+]([O-])NC[C](O)CF + [H]", "bond_dissociation_enthalpy_kcal_per_mol": 95.5}
{"bond": "C-O", "radicals_formed": "O=[N+]([O-])NC[CH]CF + [OH]", "bond_dissociation_enthalpy_kcal_per_mol": 97.1}
{"bond": "C-H", "radicals_formed": "O=[N+]([O-])NCC(O)[CH]F + [H]", "bond_dissociation_enthalpy_kcal_per_mol": 101.6}
{"bond": "N-H", "radicals_formed": "O=[N+]([O-])[N]CC(O)CF + [H]", "bond_dissociation_enthalpy_kcal_per_mol": 102.2}
{"bond": "O-H", "radicals_formed": "[O]C(CF)CN[N+](=O)[O-] + [H]", "bond_dissociation_enthalpy_kcal_per_mol": 109.6}
{"bond": "C-F", "radicals_formed": "[CH2]C(O)CN[N+](=O)[O-] + [F]", "bond_dissociation_enthalpy_kcal_per_mol": 112.4}